Molecules relaxed and distorted, calculated positions (Å). Atoms in the order of the SMILES, hydrogens last

## COC/C=C\C=C/SC

0.611 eV higher:
atom x y z
C1 1.373 2.719 1.747
O2 2.473 2.398 0.849
C3 2.185 1.530 -0.234
C4 1.943 0.127 0.224
C5 0.827 -0.601 0.042
C6 -0.366 -0.181 -0.668
C7 -1.500 -0.905 -0.729
S8 -1.758 -2.423 0.095
C9 -3.167 -3.028 -0.849
H10 1.647 3.306 2.450
H11 0.542 3.118 1.069
H12 0.943 1.715 2.084
H13 1.339 1.920 -0.810
H14 3.069 1.564 -0.872
H15 2.760 -0.317 0.780
H16 0.806 -1.604 0.453
H17 -0.365 0.770 -1.183
H18 -2.353 -0.532 -1.282
H19 -2.884 -3.237 -1.878
H20 -3.982 -2.309 -0.821
H21 -3.491 -3.949 -0.373

Relaxed:
atom x y z
C1 1.336 2.638 1.651
O2 2.473 2.398 0.849
C3 2.185 1.530 -0.234
C4 1.943 0.127 0.224
C5 0.827 -0.601 0.042
C6 -0.366 -0.181 -0.668
C7 -1.500 -0.905 -0.729
S8 -1.758 -2.423 0.095
C9 -3.167 -3.028 -0.849
H10 1.647 3.306 2.450
H11 0.542 3.118 1.069
H12 0.943 1.715 2.084
H13 1.339 1.920 -0.810
H14 3.069 1.564 -0.872
H15 2.760 -0.317 0.780
H16 0.806 -1.604 0.453
H17 -0.365 0.770 -1.183
H18 -2.353 -0.532 -1.282
H19 -2.884 -3.237 -1.878
H20 -3.982 -2.309 -0.821
H21 -3.491 -3.949 -0.373

## CC#C[C@H](Br)C[Si](C)(C)C

10.272 eV higher:
atom x y z
C1 3.700 0.832 1.184
C2 2.564 0.623 0.048
C3 2.013 0.387 -0.771
C4 0.834 0.164 -1.801
Br5 1.414 1.038 -3.342
C6 -0.706 0.622 -1.421
Si7 -1.274 -0.112 0.008
C8 -0.829 -2.092 0.175
C9 -0.786 0.469 1.779
C10 -3.258 -0.105 -0.076
H11 3.003 0.756 2.317
H12 3.939 1.678 1.166
H13 4.370 0.182 0.979
H14 0.867 -0.869 -2.167
H15 -0.494 1.702 -1.201
H16 -1.306 0.511 -2.331
H17 0.386 -2.163 0.082
H18 -1.267 -2.797 0.715
H19 -1.084 -2.604 -1.001
H20 -0.955 1.692 1.674
H21 0.274 0.251 1.868
H22 -1.193 0.036 2.518
H23 -3.439 1.210 -0.139
H24 -3.500 -0.735 -1.095
H25 -3.503 -0.694 0.884

Relaxed:
atom x y z
C1 3.585 0.846 1.182
C2 2.628 0.613 0.106
C3 1.832 0.425 -0.781
C4 0.839 0.192 -1.813
Br5 1.412 1.135 -3.462
C6 -0.564 0.619 -1.427
Si7 -1.285 -0.291 0.070
C8 -0.768 -2.085 0.007
C9 -0.716 0.487 1.668
C10 -3.144 -0.152 -0.059
H11 3.100 0.752 2.152
H12 4.005 1.848 1.109
H13 4.401 0.129 1.135
H14 0.860 -0.850 -2.121
H15 -0.573 1.694 -1.234
H16 -1.225 0.444 -2.280
H17 0.314 -2.188 0.110
H18 -1.233 -2.648 0.817
H19 -1.064 -2.553 -0.933
H20 -0.961 1.549 1.694
H21 0.362 0.388 1.790
H22 -1.203 0.012 2.521
H23 -3.459 0.892 -0.067
H24 -3.513 -0.619 -0.973
H25 -3.631 -0.640 0.786

## C#Cc1ccc(-c2ccc(F)cc2)[nH]1

0.498 eV higher:
atom x y z
C1 0.288 -2.994 -4.073
C2 0.530 -2.470 -2.980
C3 0.799 -1.878 -1.791
C4 1.843 -2.081 -0.845
C5 1.669 -1.197 0.192
C6 0.501 -0.464 -0.071
C7 -0.179 0.620 0.716
C8 -0.029 0.663 2.070
C9 -0.638 1.594 2.870
C10 -1.365 2.592 2.199
F11 -1.984 3.605 2.936
C12 -1.503 2.635 0.839
C13 -0.889 1.618 0.082
N14 0.048 -0.864 -1.257
H15 0.077 -3.438 -5.040
H16 2.599 -2.780 -0.974
H17 2.279 -1.101 1.078
H18 0.494 -0.145 2.601
H19 -0.554 1.668 3.901
H20 -2.051 3.395 0.315
H21 -0.911 1.642 -0.998
H22 -0.806 -0.542 -1.725

Relaxed:
atom x y z
C1 0.282 -2.979 -4.093
C2 0.534 -2.470 -3.027
C3 0.817 -1.862 -1.781
C4 1.824 -2.093 -0.866
C5 1.621 -1.210 0.218
C6 0.496 -0.454 -0.056
C7 -0.152 0.606 0.711
C8 -0.048 0.630 2.104
C9 -0.653 1.632 2.850
C10 -1.378 2.606 2.186
F11 -1.975 3.573 2.902
C12 -1.506 2.617 0.810
C13 -0.883 1.615 0.078
N14 0.027 -0.857 -1.277
H15 0.067 -3.433 -5.028
H16 2.613 -2.814 -0.985
H17 2.244 -1.107 1.089
H18 0.499 -0.153 2.609
H19 -0.584 1.658 3.927
H20 -2.070 3.403 0.329
H21 -0.947 1.641 -1.003
H22 -0.830 -0.551 -1.700

## C/N=C(\Cc1ccc(Cl)cc1)OC

2.696 eV higher:
atom x y z
C1 -0.729 -1.997 1.519
N2 0.278 -1.109 1.888
C3 1.166 -0.645 1.047
C4 1.178 -0.739 -0.419
C5 0.135 0.065 -1.113
C6 -1.019 -0.582 -1.800
C7 -1.940 0.260 -2.463
C8 -1.787 1.583 -2.473
Cl9 -2.956 2.583 -3.077
C10 -0.712 2.164 -1.658
C11 0.141 1.352 -1.135
O12 2.067 0.241 1.455
C13 2.009 0.719 2.762
H14 -0.371 -2.701 0.738
H15 -1.598 -1.489 1.073
H16 -1.016 -2.612 2.406
H17 2.005 -0.607 -0.793
H18 0.938 -1.840 -0.658
H19 -1.046 -1.634 -1.851
H20 -2.757 -0.193 -2.918
H21 -0.765 3.253 -1.686
H22 0.933 1.849 -0.473
H23 2.828 1.419 2.898
H24 1.077 0.973 3.053
H25 2.264 -0.179 3.418

Relaxed:
atom x y z
C1 -0.739 -2.037 1.508
N2 0.294 -1.114 1.940
C3 1.073 -0.618 1.077
C4 1.105 -0.844 -0.413
C5 0.076 0.013 -1.112
C6 -0.986 -0.560 -1.806
C7 -1.938 0.229 -2.442
C8 -1.823 1.610 -2.373
Cl9 -3.002 2.605 -3.160
C10 -0.775 2.207 -1.684
C11 0.168 1.406 -1.057
O12 2.017 0.283 1.434
C13 2.026 0.643 2.814
H14 -0.408 -2.729 0.729
H15 -1.601 -1.488 1.127
H16 -1.066 -2.621 2.363
H17 2.104 -0.598 -0.769
H18 0.916 -1.893 -0.632
H19 -1.073 -1.637 -1.855
H20 -2.759 -0.217 -2.983
H21 -0.704 3.284 -1.645
H22 0.984 1.864 -0.515
H23 2.807 1.389 2.912
H24 1.061 1.049 3.108
H25 2.241 -0.224 3.434